# Computed reaction enthalpies from bond strengths (gas phase, 298.15 K, bond dissociation enthalpies in kJ/mol, ±2 kJ/mol)

COC(=O)CCCl + CCl -> CCCl + COC(=O)CCl: ΔH 12 kJ/mol
  broken: C-C in COC(=O)CCCl 354, C-Cl in CCl 350
  formed: C-C in CCCl 373, C-Cl in COC(=O)CCl 319